Proton affinities of CSN1CC(NC(C)=O)CC1=O, calculated (gas phase, 298.15 K, from a machine-learned potential, ±0.5 kcal/mol):

| ion formed | atom | proton affinity (kcal/mol) |
| --- | --- | --- |
| CSN1CC(NC(C)=O)CC1=[OH+] | O | 223.2 |
| CSN1CC(NC(C)=[OH+])CC1=O | O | 213.4 |
| C[SH+]N1CC(NC(C)=O)CC1=O | S | 207.2 |